Conformers (computed, gas phase, atoms numbered as in the SMILES, hydrogens last, machine-learned potential, ±0.004 eV)

**CS(=O)(=O)[C@H]1N[C@H](OC(F)(F)F)[C@@H]2CC[C@H]2N1CCO**

conformer	shape	energy above the lowest (eV)
1	C1-S2-C5-N6 -71°; N6-C7-O8-C9 91°; C7-O8-C9-F10 65°; C16-N17-C18-C19 -68°; N17-C18-C19-O20 176°; S2 on C5 equatorial; O8 on C7 axial; C14 on C13 equatorial; C15 on C16 equatorial; C18 on N17 equatorial	0.000
2	C1-S2-C5-N6 68°; N6-C7-O8-C9 139°; C7-O8-C9-F10 -64°; C16-N17-C18-C19 89°; N17-C18-C19-O20 69°; hydrogen bond O20-H···O3 2.12 Å	0.009
3	C1-S2-C5-N6 -135°; N6-C7-O8-C9 139°; C7-O8-C9-F10 56°; C16-N17-C18-C19 165°; N17-C18-C19-O20 -65°	0.041
4	C1-S2-C5-N6 59°; N6-C7-O8-C9 136°; C7-O8-C9-F10 -64°; C16-N17-C18-C19 -51°; N17-C18-C19-O20 -55°	0.053

**CS(=O)(=O)[C@H]1N[C@H](OC(F)(F)F)[C@@H]2CC[C@@H]2N1CCO**

conformer	shape	energy above the lowest (eV)
1	C1-S2-C5-N6 50°; N6-C7-O8-C9 93°; C7-O8-C9-F10 -58°; C16-N17-C18-C19 -79°; N17-C18-C19-O20 -66°; hydrogen bond O20-H···O4 2.11 Å	0.000
2	C1-S2-C5-N6 -72°; N6-C7-O8-C9 97°; C7-O8-C9-F10 -174°; C16-N17-C18-C19 -80°; N17-C18-C19-O20 -149°; hydrogen bond N6-H···O3 2.27 Å	0.008
3	C1-S2-C5-N6 46°; N6-C7-O8-C9 96°; C7-O8-C9-F10 -173°; C16-N17-C18-C19 49°; N17-C18-C19-O20 -81°; S2 on C5 axial; O8 on C7 equatorial; C14 on C13 axial; C15 on C16 axial; C18 on N17 equatorial	0.058
4	C1-S2-C5-N6 121°; N6-C7-O8-C9 139°; C7-O8-C9-F10 -63°; C16-N17-C18-C19 84°; N17-C18-C19-O20 -58°; S2 on C5 axial; O8 on C7 equatorial; C14 on C13 axial; C15 on C16 axial; C18 on N17 equatorial; hydrogen bond O20-H···O3 1.96 Å	0.071
5	C1-S2-C5-N6 153°; N6-C7-O8-C9 142°; C7-O8-C9-F10 176°; C16-N17-C18-C19 -70°; N17-C18-C19-O20 -172°	0.075

**CS(=O)(=O)[C@H]1N[C@@H](OC(F)(F)F)[C@H]2CC[C@H]2N1CCO**

conformer	shape	energy above the lowest (eV)
1	C1-S2-C5-N6 142°; N6-C7-O8-C9 -101°; C7-O8-C9-F10 171°; C16-N17-C18-C19 69°; N17-C18-C19-O20 65°; hydrogen bond O20-H···O3 2.01 Å	0.000
2	C1-S2-C5-N6 -91°; N6-C7-O8-C9 -101°; C7-O8-C9-F10 54°; C16-N17-C18-C19 69°; N17-C18-C19-O20 57°; hydrogen bond N6-H···O3 2.10 Å	0.025
3	C1-S2-C5-N6 54°; N6-C7-O8-C9 -92°; C7-O8-C9-F10 178°; C16-N17-C18-C19 133°; N17-C18-C19-O20 -53°; S2 on C5 equatorial; O8 on C7 equatorial; C14 on C13 axial; C15 on C16 axial; C18 on N17 equatorial	0.141
4	C1-S2-C5-N6 -66°; N6-C7-O8-C9 -130°; C7-O8-C9-F10 -58°; C16-N17-C18-C19 -88°; N17-C18-C19-O20 55°; S2 on C5 equatorial; O8 on C7 equatorial; C14 on C13 axial; C15 on C16 axial; C18 on N17 equatorial	0.181

**CS(=O)(=O)[C@H]1N[C@H]2C[C@H]2N1C#Cc1nnnn1/C=N/[C@H]1CCCN1**

conformer	shape	energy above the lowest (eV)
1	C1-S2-C5-N6 156°; N16-N17-C18-N19 179°; C18-N19-C20-C21 -117°; hydrogen bond N6-H···O3 2.30 Å	0.000
2	C1-S2-C5-N6 44°; N16-N17-C18-N19 6°; C18-N19-C20-C21 123°	0.188
3	C1-S2-C5-N6 -174°; N16-N17-C18-N19 171°; C18-N19-C20-C21 106°	0.229
4	C1-S2-C5-N6 -60°; N16-N17-C18-N19 27°; C18-N19-C20-C21 133°	0.279
5	C1-S2-C5-N6 46°; N16-N17-C18-N19 -2°; C18-N19-C20-C21 117°	0.287

**CS(=O)(=O)[C@H]1N[C@H]2C[C@H]2N1C#Cc1nnnn1/C=N\[C@@H]1CCCN1**

conformer	shape	energy above the lowest (eV)
1	C1-S2-C5-N6 154°; N16-N17-C18-N19 19°; C18-N19-C20-C21 -90°; hydrogen bond N6-H···O3 2.28 Å	0.000
2	C1-S2-C5-N6 49°; N16-N17-C18-N19 1°; C18-N19-C20-C21 -81°	0.065
3	C1-S2-C5-N6 48°; N16-N17-C18-N19 22°; C18-N19-C20-C21 -94°	0.065
4	C1-S2-C5-N6 153°; N16-N17-C18-N19 20°; C18-N19-C20-C21 -89°; hydrogen bond N6-H···O3 2.28 Å	0.075
5	C1-S2-C5-N6 71°; N16-N17-C18-N19 -28°; C18-N19-C20-C21 -157°	0.201

**CS(=O)(=O)[C@H]1N[C@@H]2CCN(CCO)[C@H]21**

conformer	shape	energy above the lowest (eV)
1	C1-S2-C5-N6 -71°; C9-N10-C11-C12 177°; N10-C11-C12-O13 70°; C11-C12-O13-H29 -117°; hydrogen bond O13-H···O3 1.92 Å	0.000
2	C1-S2-C5-N6 160°; C9-N10-C11-C12 176°; N10-C11-C12-O13 -54°; C11-C12-O13-H29 36°; hydrogen bond O13-H···N10 2.24 Å	0.037
3	C1-S2-C5-N6 79°; C9-N10-C11-C12 171°; N10-C11-C12-O13 67°; C11-C12-O13-H29 -106°; hydrogen bond O13-H···O3 1.88 Å	0.037
4	C1-S2-C5-N6 169°; C9-N10-C11-C12 107°; N10-C11-C12-O13 55°; C11-C12-O13-H29 -56°; hydrogen bond O13-H···O4 2.29 Å	0.112